Conformers of C[Si](C)(C)[C@@H]1O[C@@H]1c1ccc(C#N)cc1, computed (isolated molecules, atoms numbered as in the SMILES, hydrogens last, machine-learned potential, ±0.4 kJ/mol):

conformer: shape | relative energy (kJ/mol)
- 1: C1-Si2-C5-O6 -84°; O6-C7-C8-C9 23° | 0.0
- 2: C1-Si2-C5-O6 -12°; O6-C7-C8-C9 -176° | 0.7
- 3: C1-Si2-C5-O6 -108°; O6-C7-C8-C9 11° | 0.8